Conformers, calculated (gas phase, atoms numbered as in the SMILES, hydrogens last, machine-learned potential, ±0.4 kJ/mol):

CC(C)(C)[C@@H]1CN1C#N

conformer: shape, energy above the lowest (kJ/mol)
1: C1-C2-C5-C6 146°, 0.0
2: C1-C2-C5-C6 140°, 9.8

CC(C)(C)[C@@H]1C[N@@]1CC#N

1: C1-C2-C5-C6 -95°; C6-N7-C8-C9 34°, 0.0
2: C1-C2-C5-C6 -95°; C6-N7-C8-C9 -83°, 4.2

CC(C)(C)[C@@H]1C[N@]1CC#N

1: C1-C2-C5-C6 -80°; C6-N7-C8-C9 -150°, 0.0
2: C1-C2-C5-C6 10°; C6-N7-C8-C9 81°, 3.1
3: C1-C2-C5-C6 10°; C6-N7-C8-C9 -167°, 3.4